Calculated isomers (isolated molecules, 298.15 K):

**C15H28FN2OP (±0.3 kcal/mol)**

isomer	enthalpy above the lowest of these (kcal/mol)
CN[C@@]12CC[C@@H](CCP(C)C)N(C(C)=O)[C@H]1C[C@H](F)C2	9.7
CN[C@@]12CC[C@@H](CCP(C)C)N(C(C)=O)[C@@H]1C[C@H](F)C2	4.3
CN[C@@]12CC[C@@H](CCP(C)C)N(C(C)=O)[C@@H]1C[C@@H](F)C2	2.5
CN[C@@]12CC[C@H](CCP(C)C)N(C(C)=O)[C@@H]1C[C@@H](F)C2	0.0

**C17H23N (±0.8 kcal/mol)**

isomer	enthalpy above the lowest of these (kcal/mol)
C(=C\[C@@H]1CCc2cccnc2C1)/C1CCCCC1	4.9
Cc1c[nH]c([C@@H](Cc2ccccc2)C(C)C)c1C	0.0

**C9H13NO2 (±0.5 kcal/mol)**

isomer	enthalpy above the lowest of these (kcal/mol)
COC(=O)/C=C/C=N/C1CCC1	15.8
COC/C=C/C=C\C=C\C(N)=O	12.1
CO/C=C/C=C/C=C/NC(C)=O	8.3
COC(=O)/C=C/C=C/C=C/CN	8.0
CC(=O)O/C=C/C=C/C=C/CN	7.3
CC(=O)C/C=C/C=N/CC(C)=O	4.3
CN(C)/C=C/C=C/C=C/C(=O)O	1.5
NC/C=C/C=C/C=C/CC(=O)O	0.0

**C11H9F3N4O4 (±0.9 kcal/mol)**

isomer	enthalpy above the lowest of these (kcal/mol)
N#Cc1nc(NC(=O)C2([N+](=O)[O-])CCCC2)oc1C(F)(F)F	54.1
N[C@@H]1C[C@H]1C(=O)N(C=O)C(=O)c1cnc(OC(F)(F)F)cn1	0.0

**C4H9NO2S (±0.18 kcal/mol)**

isomer	enthalpy above the lowest of these (kcal/mol)
OCCC/C(S)=N\O	4.2
OCCC/C(S)=N/O	0.0

**C6H10O4S2 (±0.5 kcal/mol)**

isomer	enthalpy above the lowest of these (kcal/mol)
CS(=O)(=O)CC#CCS(C)(=O)=O	45.5
C[S@@](=O)CC(=O)/C=C(/O)[S@@](C)=O	38.2
CC(=O)CC(=S)OCS(C)(=O)=O	17.4
CS[C@@H]1COC(=O)[C@H]1S(C)(=O)=O	0.0